**Geometry and vibrations (calculated, gas phase, Å, at the energy minimum)**

CP(C)/C=N/OC(=O)CC(N)=O, C6H11N2O3P

23
CP(C)/C=N/OC(=O)CC(N)=O
O -3.51 -0.95 3.60
C 0.73 0.97 -3.93
C 2.68 -0.04 -2.14
P 1.73 1.49 -2.47
N 0.59 0.56 -0.21
C -2.33 -1.03 3.31
H 2.04 -0.92 -2.10
H 3.20 0.06 -1.19
O -0.53 0.72 0.67
C -0.50 -0.16 1.70
H -1.99 -2.89 4.02
H -0.05 1.71 -4.12
H -0.62 -2.14 3.22
H 0.27 -0.01 -3.78
C -1.64 0.15 2.63
H -2.41 0.73 2.12
H 1.38 0.94 -4.80
H 3.42 -0.15 -2.93
C 0.43 1.33 -1.21
H -0.46 1.96 -1.30
N -1.54 -2.08 3.62
H -1.23 0.79 3.43
O 0.32 -1.03 1.85

Harmonic vibrations (cm^-1): 18, 22, 54, 65, 81, 112, 170, 185, 192, 204, 239, 259, 290, 371, 385, 402, 425, 470, 510, 584, 615, 683, 707, 732, 747, 817, 834, 862, 900, 912, 927, 961, 968, 973, 998, 1123, 1171, 1224, 1306, 1321, 1337, 1361, 1384, 1452, 1463, 1463, 1478, 1478, 1620, 1623, 1769, 1815, 3036, 3043, 3061, 3096, 3128, 3131, 3134, 3146, 3158, 3560, 3713
Zero-point energy: 110.5 kcal/mol
Entropy at 298.15 K (vibrations below 60 cm^-1 counted as 60): 508.0 J/(mol K)
Rotational constants (GHz): 2.409, 0.267, 0.254

CP(C)/C=N\OC(=O)CC(N)=O, C6H11N2O3P

23
CP(C)/C=N\OC(=O)CC(N)=O
H 2.99 -0.87 3.00
C -1.21 -0.64 -1.27
H -1.25 0.57 -2.98
H 4.16 0.32 2.42
C 3.54 -0.52 2.13
O -3.26 2.30 -1.84
H -4.87 0.40 -1.94
O -1.86 -1.64 -1.35
H -0.93 1.48 -1.51
H -3.62 -0.83 -1.91
N 0.36 -1.74 0.03
O -0.06 -0.51 -0.57
H 1.85 -2.44 1.11
C 1.46 -1.53 0.65
H 0.85 0.58 2.55
H 0.49 1.43 1.04
N -3.91 0.13 -2.01
C 1.28 1.09 1.69
C -2.99 1.12 -1.90
C -1.53 0.68 -1.93
H 1.85 1.95 2.04
P 2.44 0.00 0.76
H 4.20 -1.32 1.78

Harmonic vibrations (cm^-1): 14, 26, 42, 51, 81, 139, 167, 182, 204, 207, 230, 262, 297, 360, 386, 419, 502, 517, 573, 576, 613, 684, 704, 726, 738, 785, 837, 866, 874, 904, 921, 938, 968, 975, 1003, 1119, 1164, 1223, 1289, 1318, 1336, 1358, 1382, 1455, 1466, 1470, 1480, 1484, 1624, 1631, 1770, 1821, 3035, 3042, 3062, 3125, 3126, 3131, 3137, 3156, 3158, 3563, 3716
Zero-point energy: 110.7 kcal/mol
Entropy at 298.15 K (vibrations below 60 cm^-1 counted as 60): 504.2 J/(mol K)
Rotational constants (GHz): 1.846, 0.343, 0.303

CP(C)/C=N/OC(=O)COc1ccccc1, C11H14NO3P

30
CP(C)/C=N/OC(=O)COc1ccccc1
H 0.51 1.31 -2.22
O -2.19 1.91 -1.21
H 0.67 -1.15 3.84
H -2.76 1.94 3.12
C 1.23 -2.01 -2.40
C -1.33 -0.41 1.79
O -1.61 -0.13 -0.37
C 3.20 -0.72 -1.87
C 2.59 -1.95 -2.12
H -1.03 2.25 2.90
H -2.64 -0.18 -3.07
P -1.49 -0.07 3.56
H 4.26 -0.68 -1.64
C 0.30 -0.13 3.98
H -1.29 0.92 -3.39
C -1.85 0.78 -1.35
H -0.91 -1.36 1.46
C 1.08 0.39 -2.20
H 3.17 -2.86 -2.09
C -1.77 1.74 3.52
H 0.74 -2.95 -2.60
H 0.42 0.13 5.03
H 2.90 1.39 -1.72
C -1.66 0.14 -2.72
H 0.89 0.55 3.37
H -1.72 2.12 4.54
C 2.44 0.44 -1.91
C 0.48 -0.84 -2.45
N -1.78 0.43 0.93
O -0.85 -1.01 -2.74

Harmonic vibrations (cm^-1): 13, 18, 40, 52, 75, 89, 113, 137, 183, 191, 203, 224, 253, 269, 278, 338, 377, 393, 420, 437, 515, 523, 579, 596, 625, 684, 691, 706, 735, 766, 780, 802, 834, 836, 885, 900, 904, 922, 958, 970, 980, 982, 998, 1014, 1041, 1049, 1106, 1116, 1171, 1199, 1230, 1287, 1297, 1308, 1320, 1336, 1337, 1362, 1390, 1462, 1463, 1477, 1478, 1487, 1494, 1535, 1621, 1639, 1652, 1829, 3035, 3042, 3063, 3096, 3124, 3127, 3130, 3133, 3145, 3184, 3192, 3203, 3208, 3214
Zero-point energy: 147.1 kcal/mol
Entropy at 298.15 K (vibrations below 60 cm^-1 counted as 60): 553.9 J/(mol K)
Rotational constants (GHz): 0.660, 0.265, 0.217

CP(C)/C=N/OC(=O)C[S@@](C)=O, C6H12NO3PS

24
CP(C)/C=N/OC(=O)C[S@@](C)=O
C 1.31 0.05 -2.35
C 3.01 -1.94 -1.26
O 0.64 0.79 1.85
H 3.74 -2.21 -0.51
H -2.34 2.14 1.19
C 2.09 0.11 0.33
O -2.81 0.38 -1.11
N 0.95 0.65 0.46
H 0.49 -0.57 -1.98
H -2.95 -0.31 2.36
H 0.99 1.09 -2.37
C -0.63 1.24 2.07
H 3.39 -2.27 -2.23
O -1.01 1.33 3.20
H 2.68 -0.17 1.21
C -1.50 1.53 0.87
S -2.13 -0.02 0.13
C -3.40 -0.29 1.37
P 2.81 -0.11 -1.32
H -0.94 2.00 0.07
H 2.06 -2.45 -1.06
H 1.56 -0.25 -3.37
H -3.87 -1.24 1.14
H -4.12 0.52 1.29

Harmonic vibrations (cm^-1): 21, 35, 43, 72, 102, 123, 145, 192, 202, 210, 220, 234, 252, 278, 300, 323, 361, 397, 439, 516, 568, 625, 684, 692, 734, 779, 809, 832, 870, 887, 908, 916, 956, 960, 962, 976, 1000, 1116, 1127, 1226, 1267, 1320, 1323, 1338, 1338, 1446, 1455, 1463, 1464, 1475, 1478, 1479, 1626, 1813, 3036, 3041, 3042, 3101, 3105, 3128, 3130, 3131, 3142, 3150, 3160, 3184
Zero-point energy: 114.0 kcal/mol
Entropy at 298.15 K (vibrations below 60 cm^-1 counted as 60): 520.2 J/(mol K)
Rotational constants (GHz): 1.067, 0.401, 0.325

CP(C)/C=N\OC(=O)C[S@@](C)=O, C6H12NO3PS

24
CP(C)/C=N\OC(=O)C[S@@](C)=O
H -0.20 -1.04 2.40
H -1.74 3.82 -2.00
H 0.21 -3.57 2.30
H 1.48 1.68 -1.65
S -0.03 3.08 -0.51
H 0.34 2.46 -2.79
O 0.15 -0.27 -1.11
P 1.40 -2.01 0.80
N -0.60 -1.49 -1.11
C -0.08 -2.28 -0.25
H 0.61 0.22 1.43
H -0.58 -3.24 -0.23
C 0.44 1.92 -1.85
H 1.95 -3.48 2.64
O -0.08 2.30 0.74
H -2.28 2.42 -1.02
C -0.43 0.69 -1.86
O -1.48 0.61 -2.43
H 1.49 -0.60 2.74
C 1.20 -3.51 1.85
C 0.75 -0.73 1.95
H 1.38 -4.40 1.25
H -2.14 4.05 -0.28
C -1.73 3.36 -1.02

Harmonic vibrations (cm^-1): 31, 32, 53, 75, 98, 125, 176, 185, 193, 210, 219, 224, 249, 272, 276, 330, 400, 414, 504, 562, 574, 683, 686, 706, 727, 737, 790, 839, 858, 875, 899, 918, 942, 959, 975, 986, 1006, 1094, 1147, 1215, 1269, 1308, 1323, 1342, 1344, 1446, 1452, 1468, 1470, 1472, 1480, 1490, 1630, 1819, 3032, 3035, 3050, 3086, 3120, 3122, 3128, 3134, 3149, 3155, 3159, 3167
Zero-point energy: 114.2 kcal/mol
Entropy at 298.15 K (vibrations below 60 cm^-1 counted as 60): 517.0 J/(mol K)
Rotational constants (GHz): 1.349, 0.387, 0.328

CP(C)/C=N\OC(=O)C[Si](C)(C)C, C8H18NO2PSi

31
CP(C)/C=N\OC(=O)C[Si](C)(C)C
N -1.61 0.23 -0.46
H 3.74 1.73 -1.65
H -3.13 -2.34 2.27
H 0.85 3.69 0.79
H -0.43 2.04 -1.30
H 1.97 0.52 2.01
C 0.47 1.52 -1.60
C 3.39 1.06 -0.87
C -1.20 -3.05 0.23
Si 1.74 1.60 -0.19
H 0.92 1.99 -2.47
P -2.82 -2.28 -0.18
H 1.15 -0.55 0.88
H -3.12 0.04 0.80
C -2.48 -0.52 0.11
O -0.85 -0.55 -1.36
H 0.26 0.78 1.62
C 1.23 0.48 1.21
H -0.52 -2.93 -0.61
H 2.07 4.05 -0.44
H -3.97 -3.66 1.44
H -0.76 -2.61 1.13
H -1.38 -4.11 0.39
C 0.19 0.10 -1.97
H 3.31 0.06 -1.31
H -4.65 -2.04 1.41
H 4.14 1.03 -0.08
C -3.72 -2.60 1.39
C 1.81 3.38 0.38
H 2.56 3.50 1.16
O 0.85 -0.56 -2.73

Harmonic vibrations (cm^-1): 22, 23, 40, 66, 90, 111, 138, 148, 154, 167, 178, 187, 194, 203, 212, 219, 224, 235, 258, 265, 303, 478, 509, 531, 573, 615, 659, 682, 685, 699, 704, 720, 727, 734, 748, 805, 834, 842, 865, 870, 878, 882, 887, 922, 937, 975, 978, 1109, 1161, 1249, 1289, 1292, 1299, 1310, 1318, 1336, 1445, 1456, 1459, 1460, 1466, 1469, 1470, 1471, 1477, 1481, 1486, 1626, 1806, 3026, 3028, 3028, 3032, 3037, 3078, 3105, 3110, 3112, 3114, 3116, 3120, 3121, 3122, 3128, 3138, 3158, 3159
Zero-point energy: 157.0 kcal/mol
Entropy at 298.15 K (vibrations below 60 cm^-1 counted as 60): 581.1 J/(mol K)
Rotational constants (GHz): 1.137, 0.301, 0.282